One bond to hydrogen stretched or pressed: calculated positions (Å) and forces (eV/Å, ±0.009); atoms in the order of the SMILES, hydrogens last

| molecule | bond | relaxed length (Å) | length (Å) | force on H, away from its neighbour (eV/Å) | energy above the relaxed shape (eV) |
| --- | --- | --- | --- | --- | --- |
| C=C/C=C/C(=O)OCC(C)=O | C10–H20 | 1.090 | 1.308 | -3.992 | 0.534 |

**C=C/C=C/C(=O)OCC(C)=O**

atom x y z Fx Fy Fz
C1 -3.549 0.588 -2.815 0.025 -0.003 0.024
C2 -2.775 -0.224 -2.084 0.002 0.011 0.012
C3 -1.855 0.268 -1.079 -0.019 0.005 -0.025
C4 -1.080 -0.526 -0.326 0.008 0.024 0.022
C5 -0.178 0.057 0.680 0.006 -0.023 0.012
O6 -0.043 1.232 0.919 -0.046 -0.002 0.000
O7 0.512 -0.912 1.322 0.002 0.029 0.002
C8 1.391 -0.454 2.348 -0.006 -0.049 -0.012
C9 2.742 0.037 1.849 -0.152 0.160 -0.102
C10 3.017 0.046 0.374 -2.083 2.214 -1.498
O11 3.551 0.392 2.675 0.034 -0.010 -0.030
H12 -3.510 1.660 -2.680 -0.005 0.009 -0.003
H13 -4.231 0.200 -3.555 -0.012 -0.004 -0.020
H14 -2.825 -1.296 -2.229 -0.002 -0.012 -0.004
H15 -1.794 1.340 -0.926 0.001 0.000 0.004
H16 -1.092 -1.602 -0.424 0.001 -0.018 -0.001
H17 0.929 0.348 2.919 0.003 0.010 -0.004
H18 1.562 -1.311 2.995 -0.003 0.000 0.000
H19 4.051 0.330 0.209 -0.053 0.142 -0.086
H20 2.221 0.903 -0.212 2.431 -2.603 1.803
H21 2.818 -0.935 -0.056 -0.133 0.121 -0.094